## Acidities of C=Cc1ccc(O)s1, calculated (gas phase, 298.15 K, from a machine-learned potential, ±1.9 kJ/mol)

ion formed: atom, deprotonation enthalpy (kJ/mol)
C=Cc1ccc([O-])s1: O, 1384